Bond dissociation enthalpy by substituent, calculated (gas phase, 298.15 K, ±1.9 kJ/mol)

substituent: molecule; product; bond dissociation enthalpy (kJ/mol)
tert-butyl: C#CCC(O)CC(C)(C)C; C#CC[CH]CC(C)(C)C + [OH]; 402
mercapto: C#CCC(O)CS; C#CC[CH]CS + [OH]; 405
nitro: C#CCC(O)C[N+](=O)[O-]; C#CC[CH]C[N+](=O)[O-] + [OH]; 407
4-nitrophenyl: C#CCC(O)Cc1ccc([N+](=O)[O-])cc1; C#CC[CH]Cc1ccc([N+](=O)[O-])cc1 + [OH]; 408
H: C#CCC(C)O; C#CC[CH]C + [OH]; 408
allyl: C#CCC(O)CCC=C; C#CC[CH]CCC=C + [OH]; 410
acetoxy: C#CCC(O)COC(C)=O; C#CC[CH]COC(C)=O + [OH]; 410
cyano: C#CCC(O)CC#N; C#CC[CH]CC#N + [OH]; 412
methoxy: C#CCC(O)COC; C#CC[CH]COC + [OH]; 413
ethynyl: C#CCC(O)CC#C; C#CC[CH]CC#C + [OH]; 415
carboxy: C#CCC(O)CC(=O)O; C#CC[CH]CC(=O)O + [OH]; 415
acetamido: C#CCC(O)CNC(C)=O; C#CC[CH]CNC(C)=O + [OH]; 418

isopropyl: CC(C)c1ccccc1-c1ccccc1; CC(C)c1c[c]ccc1-c1ccccc1 + [H]; 471
methoxy: COc1ccccc1-c1ccccc1; COc1c[c]ccc1-c1ccccc1 + [H]; 471
amino: Nc1ccccc1-c1ccccc1; Nc1c[c]ccc1-c1ccccc1 + [H]; 471
aminomethyl: NCc1ccccc1-c1ccccc1; NCc1c[c]ccc1-c1ccccc1 + [H]; 471
methylthio: CSc1ccccc1-c1ccccc1; CSc1c[c]ccc1-c1ccccc1 + [H]; 472
hydroxymethyl: OCc1ccccc1-c1ccccc1; OCc1c[c]ccc1-c1ccccc1 + [H]; 472
vinyl: C=Cc1ccccc1-c1ccccc1; C=Cc1c[c]ccc1-c1ccccc1 + [H]; 472
bromo: Brc1ccccc1-c1ccccc1; Brc1c[c]ccc1-c1ccccc1 + [H]; 473
H: c1ccc(-c2ccccc2)cc1 (biphenyl); [c]1ccc(-c2ccccc2)cc1 + [H]; 473
acetyl: CC(=O)c1ccccc1-c1ccccc1; CC(=O)c1c[c]ccc1-c1ccccc1 + [H]; 473
formyl: O=Cc1ccccc1-c1ccccc1; O=Cc1c[c]ccc1-c1ccccc1 + [H]; 473
carboxy: O=C(O)c1ccccc1-c1ccccc1; O=C(O)c1c[c]ccc1-c1ccccc1 + [H]; 474

dihydroxyboryl: CC(=O)OC(C[SiH3])B(O)O; CC(=O)O[CH]B(O)O + [CH2][SiH3]; 329
cyano: CC(=O)OC(C#N)C[SiH3]; CC(=O)O[CH]C#N + [CH2][SiH3]; 330
methylthio: CSC(C[SiH3])OC(C)=O; CS[CH]OC(C)=O + [CH2][SiH3]; 349
mercapto: CC(=O)OC(S)C[SiH3]; CC(=O)O[CH]S + [CH2][SiH3]; 358
isopropyl: CC(=O)OC(C[SiH3])C(C)C; CC(=O)O[CH]C(C)C + [CH2][SiH3]; 362
H: CC(=O)OCC[SiH3]; [CH2]OC(C)=O + [CH2][SiH3]; 364
2-oxopropyl: CC(=O)CC(C[SiH3])OC(C)=O; CC(=O)C[CH]OC(C)=O + [CH2][SiH3]; 366